**Calculated conformers of CC(=O)c1cccc(C(=O)NCN(C)C)c1 (gas phase, atoms numbered as in the SMILES, hydrogens last, ±0.1 kcal/mol)**

conformer: shape, relative energy (kcal/mol)
1: C1-C2-C4-C5 -180°; C7-C8-C9-O10 160°; C8-C9-N11-C12 -179°; C9-N11-C12-N13 96°; N11-C12-N13-C14 -64°, 0.00
2: C1-C2-C4-C5 -1°; C7-C8-C9-O10 20°; C8-C9-N11-C12 -173°; C9-N11-C12-N13 109°; N11-C12-N13-C14 -70°, 0.42
3: C1-C2-C4-C5 180°; C7-C8-C9-O10 -156°; C8-C9-N11-C12 -173°; C9-N11-C12-N13 111°; N11-C12-N13-C14 -71°, 0.51
4: C1-C2-C4-C5 -179°; C7-C8-C9-O10 26°; C8-C9-N11-C12 -172°; C9-N11-C12-N13 110°; N11-C12-N13-C14 168°, 1.05